Bond dissociation enthalpy by substituent, calculated (gas phase, 298.15 K, ±0.5 kcal/mol)

substituent	molecule	product	bond dissociation enthalpy (kcal/mol)
H	CC(=O)OC(=O)CC(F)(F)F	CC(=O)O[C]=O + [CH2]C(F)(F)F	88.5
oxiranyl	O=C(CC1CO1)OC(=O)CC(F)(F)F	O=[C]OC(=O)CC1CO1 + [CH2]C(F)(F)F	88.7
2-oxopropyl	CC(=O)CCC(=O)OC(=O)CC(F)(F)F	CC(=O)CCC(=O)O[C]=O + [CH2]C(F)(F)F	89.4
carbamoyl	NC(=O)CC(=O)OC(=O)CC(F)(F)F	NC(=O)CC(=O)O[C]=O + [CH2]C(F)(F)F	89.5
acetamido	CC(=O)NCC(=O)OC(=O)CC(F)(F)F	CC(=O)NCC(=O)O[C]=O + [CH2]C(F)(F)F	89.7
4-chlorophenyl	O=C(Cc1ccc(Cl)cc1)OC(=O)CC(F)(F)F	O=[C]OC(=O)Cc1ccc(Cl)cc1 + [CH2]C(F)(F)F	90.2

substituent	molecule	product	bond dissociation enthalpy (kcal/mol)
H	OCCc1ccco1	OCCc1c[c]co1 + [H]	119.9
2-thienyl	OCCc1ccc(-c2cccs2)o1	OCCc1c[c]c(-c2cccs2)o1 + [H]	120.1
mercapto	OCCc1ccc(S)o1	OCCc1c[c]c(S)o1 + [H]	120.3
acetoxy	CC(=O)Oc1ccc(CCO)o1	CC(=O)Oc1[c]cc(CCO)o1 + [H]	121.1
chloro	OCCc1ccc(Cl)o1	OCCc1c[c]c(Cl)o1 + [H]	121.2
methylsulfonyl	CS(=O)(=O)c1ccc(CCO)o1	CS(=O)(=O)c1[c]cc(CCO)o1 + [H]	121.7

substituent	molecule	product	bond dissociation enthalpy (kcal/mol)
benzyl	CS(=O)(=O)COCOCCc1ccccc1	CS(=O)(=O)[CH]OCOCCc1ccccc1 + [H]	95.0
2-hydroxyethyl	CS(=O)(=O)COCOCCCO	CS(=O)(=O)[CH]OCOCCCO + [H]	95.2
propargyl	C#CCCOCOCS(C)(=O)=O	C#CCCOCO[CH]S(C)(=O)=O + [H]	95.6
isopropyl	CC(C)COCOCS(C)(=O)=O	CC(C)COCO[CH]S(C)(=O)=O + [H]	95.8
difluoromethyl	CS(=O)(=O)COCOCC(F)F	CS(=O)(=O)[CH]OCOCC(F)F + [H]	96.2
H	COCOCS(C)(=O)=O	COCO[CH]S(C)(=O)=O + [H]	96.5
fluoro	CS(=O)(=O)COCOCF	CS(=O)(=O)[CH]OCOCF + [H]	96.5
cyclopropyl	CS(=O)(=O)COCOCC1CC1	CS(=O)(=O)[CH]OCOCC1CC1 + [H]	97.2
dihydroxyboryl	CS(=O)(=O)COCOCB(O)O	CS(=O)(=O)[CH]OCOCB(O)O + [H]	97.8